Proton affinities (computed, gas phase, 298.15 K, ±1.8 kJ/mol):

CC#CCN(C)C

{"ion_formed": "CC#CC[NH+](C)C", "atom": "N", "proton_affinity_kj_per_mol": 958}

CC#CN(C)C

{"ion_formed": "CC#C[NH+](C)C", "atom": "N", "proton_affinity_kj_per_mol": 895}

CC#COC

{"ion_formed": "CC#C[OH+]C", "atom": "O", "proton_affinity_kj_per_mol": 714}

CC#COc1ccccc1

{"ion_formed": "CC#C[OH+]c1ccccc1", "atom": "O", "proton_affinity_kj_per_mol": 712}